## Calculated enthalpies of isomers (isolated molecules, 298.15 K)

### C12H19NO2S (±1.1 kJ/mol)

| isomer | ΔH relative to the lowest isomer listed (kJ/mol) |
| --- | --- |
| COC(=O)C1(S[C@H]2C[C@H]3CCN[C@H]32)CCC1 | 0 |
| COC(=O)C1(S[C@H]2C[C@@H]3CCN[C@@H]32)CCC1 | 6 |
| COC(=O)C1(S[C@H]2C[C@H]3CCN[C@@H]32)CCC1 | 108 |

### C8H13NO (±0.8 kJ/mol)

| isomer | ΔH relative to the lowest isomer listed (kJ/mol) |
| --- | --- |
| C=C[C@H]1C[C@H](N)CCC1=O | 0 |
| C=C[C@H]1C[C@@H](N)CCC1=O | 1 |

### C7H10O (±0.8 kJ/mol)

| isomer | ΔH relative to the lowest isomer listed (kJ/mol) |
| --- | --- |
| CC#C/C=C(\C)CO | 0 |
| CC#C/C=C(/C)CO | 2 |

### C17H26N2OS2 (±1.3 kJ/mol)

| isomer | ΔH relative to the lowest isomer listed (kJ/mol) |
| --- | --- |
| N#C[C@]1(N[C@]23C[C@H]4SCC[C@H]4CC[C@H]2CCCS3)CCCO1 | 0 |
| N#C[C@]1(N[C@@]23C[C@H]4SCC[C@H]4CC[C@H]2CCCS3)CCCO1 | 1 |
| N#C[C@]1(N[C@]23C[C@@H]4SCC[C@@H]4CC[C@H]2CCCS3)CCCO1 | 4 |
| N#C[C@]1(N[C@]23C[C@H]4SCC[C@@H]4CC[C@H]2CCCS3)CCCO1 | 4 |

### C8H8OS (±1.9 kJ/mol)

| isomer | ΔH relative to the lowest isomer listed (kJ/mol) |
| --- | --- |
| CC(=O)c1cccc(S)c1 | 0 |
| Cc1ccc(C=O)c(S)c1 | 8 |
| OC(=S)Cc1ccccc1 | 11 |
| C=CC(=O)Cc1cccs1 | 95 |
| C=C(O)/C=C/c1cccs1 | 103 |
| CC#Cc1ccc(CO)s1 | 188 |

### C12H13ClO (±1 kJ/mol)

| isomer | ΔH relative to the lowest isomer listed (kJ/mol) |
| --- | --- |
| C=CCOC/C=C/c1ccc(Cl)cc1 | 0 |
| C=CCOC/C=C\c1ccc(Cl)cc1 | 4 |